**Computed reaction enthalpies from bond strengths (gas phase, 298.15 K, bond dissociation enthalpies in kcal/mol, ±0.6 kcal/mol)**

COc1cccnc1C(C)=O + chlorine (ClCl) → hydrogen chloride (Cl) + COc1cccnc1C(=O)CCl
Broken: H-C in COc1cccnc1C(C)=O 95.6, Cl-Cl in chlorine (ClCl) 57.8
Formed: H-Cl in hydrogen chloride (Cl) 103.0, C-Cl in COc1cccnc1C(=O)CCl 75.7
ΔH = 153.4 - 178.7 = -25.3 kcal/mol

CCC(C)(C)CS(C)(=O)=O + hydrogen chloride (Cl) → CC(C)(CCCl)CS(C)(=O)=O + hydrogen ([H][H])
Broken: C-H in CCC(C)(C)CS(C)(=O)=O 101.3, Cl-H in hydrogen chloride (Cl) 103.0
Formed: C-Cl in CC(C)(CCCl)CS(C)(=O)=O 84.0, H-H in hydrogen ([H][H]) 104.1
ΔH = 204.3 - 188.1 = 16.2 kcal/mol

COC(=O)N1CCN(C=O)CC1 + water (O) → COC(=O)N1CCN(C(=O)O)CC1 + hydrogen ([H][H])
Broken: C-H in COC(=O)N1CCN(C=O)CC1 94.4, O-H in water (O) 118.6
Formed: C-O in COC(=O)N1CCN(C(=O)O)CC1 108.1, H-H in hydrogen ([H][H]) 104.1
ΔH = 213.0 - 212.2 = 0.8 kcal/mol